**Bond lengths and angles (computed, gas phase, atoms numbered as in the SMILES, hydrogens last)**

CC(=O)OC[C@@H](C)C=O

| bond | length (Å) |
| --- | --- |
| C1-C2 | 1.497 |
| C2=O3 | 1.204 |
| C2-O4 | 1.350 |
| O4-C5 | 1.435 |
| C5-C6 | 1.525 |
| C6-C7 | 1.518 |
| C6-C8 | 1.514 |
| C8=O9 | 1.207 |

| angle | value (degrees) |
| --- | --- |
| C1-C2-O3 | 125.7 |
| C1-C2-O4 | 110.8 |
| O3-C2-O4 | 123.4 |
| C2-O4-C5 | 116.1 |
| O4-C5-C6 | 111.4 |
| C5-C6-C7 | 112.7 |
| C5-C6-C8 | 110.6 |
| C7-C6-C8 | 112.3 |
| C6-C8-O9 | 123.6 |

O=C(O)[C@@H]1C[C@@H](C(=O)O)OC1=O

| bond | length (Å) |
| --- | --- |
| O1=C2 | 1.199 |
| C2-O3 | 1.332 |
| C2-C4 | 1.522 |
| C4-C5 | 1.521 |
| C5-C6 | 1.535 |
| C6-C7 | 1.515 |
| C7=O8 | 1.200 |
| C7-O9 | 1.341 |
| C6-O10 | 1.430 |
| O10-C11 | 1.344 |
| C11=O12 | 1.201 |
| C11-C4 | 1.515 |

| angle | value (degrees) |
| --- | --- |
| O1-C2-O3 | 122.7 |
| O1-C2-C4 | 121.4 |
| O3-C2-C4 | 115.8 |
| C2-C4-C5 | 114.7 |
| C2-C4-C11 | 114.4 |
| C5-C4-C11 | 103.3 |
| C4-C5-C6 | 101.3 |
| C5-C6-C7 | 109.8 |
| C5-C6-O10 | 105.6 |
| C7-C6-O10 | 108.7 |
| C6-C7-O8 | 124.3 |
| C6-C7-O9 | 111.0 |
| O8-C7-O9 | 124.6 |
| C6-O10-C11 | 110.3 |

O=C(O)[C@@H]1C[C@H](C(=O)O)OC1=O

| bond | length (Å) |
| --- | --- |
| O1=C2 | 1.197 |
| C2-O3 | 1.335 |
| C2-C4 | 1.531 |
| C4-C5 | 1.519 |
| C5-C6 | 1.538 |
| C6-C7 | 1.516 |
| C7=O8 | 1.199 |
| C7-O9 | 1.341 |
| C6-O10 | 1.434 |
| O10-C11 | 1.344 |
| C11=O12 | 1.200 |
| C11-C4 | 1.517 |

| angle | value (degrees) |
| --- | --- |
| O1-C2-O3 | 122.4 |
| O1-C2-C4 | 122.6 |
| O3-C2-C4 | 114.9 |
| C2-C4-C5 | 115.0 |
| C2-C4-C11 | 111.4 |
| C5-C4-C11 | 104.4 |
| C4-C5-C6 | 102.6 |
| C5-C6-C7 | 110.4 |
| C5-C6-O10 | 105.9 |
| C7-C6-O10 | 110.4 |
| C6-C7-O8 | 123.6 |
| C6-C7-O9 | 111.4 |
| O8-C7-O9 | 124.9 |
| C6-O10-C11 | 110.3 |

CSCC(=O)SCC1CC1

| bond | length (Å) |
| --- | --- |
| C1-S2 | 1.801 |
| S2-C3 | 1.808 |
| C3-C4 | 1.509 |
| C4=O5 | 1.210 |
| C4-S6 | 1.767 |
| S6-C7 | 1.810 |
| C7-C8 | 1.499 |
| C8-C9 | 1.498 |
| C9-C10 | 1.506 |
| C10-C8 | 1.503 |

| angle | value (degrees) |
| --- | --- |
| C1-S2-C3 | 99.7 |
| S2-C3-C4 | 110.1 |
| C3-C4-O5 | 122.7 |
| C3-C4-S6 | 113.5 |
| O5-C4-S6 | 123.8 |
| C4-S6-C7 | 99.0 |
| S6-C7-C8 | 112.7 |
| C7-C8-C9 | 119.1 |
| C7-C8-C10 | 118.6 |
| C9-C8-C10 | 60.2 |
| C8-C9-C10 | 60.0 |
| C9-C10-C8 | 59.7 |

CC/C=N\C(=O)CCCl

| bond | length (Å) |
| --- | --- |
| C1-C2 | 1.530 |
| C2-C3 | 1.497 |
| C3=N4 | 1.272 |
| N4-C5 | 1.398 |
| C5=O6 | 1.209 |
| C5-C7 | 1.515 |
| C7-C8 | 1.509 |
| C8-Cl9 | 1.790 |

| angle | value (degrees) |
| --- | --- |
| C1-C2-C3 | 110.3 |
| C2-C3-N4 | 127.3 |
| C3-N4-C5 | 121.0 |
| N4-C5-O6 | 123.0 |
| N4-C5-C7 | 113.8 |
| O6-C5-C7 | 122.8 |
| C5-C7-C8 | 111.7 |
| C7-C8-Cl9 | 110.4 |

Nc1ccc(C2=C[C@@H]2C2CC2)cc1

| bond | length (Å) |
| --- | --- |
| N1-C2 | 1.393 |
| C2:C3 | 1.396 |
| C3:C4 | 1.386 |
| C4:C5 | 1.396 |
| C5-C6 | 1.439 |
| C6=C7 | 1.302 |
| C7-C8 | 1.506 |
| C8-C9 | 1.501 |
| C9-C10 | 1.498 |
| C10-C11 | 1.505 |
| C5:C12 | 1.400 |
| C12:C13 | 1.383 |
| C13:C2 | 1.400 |
| C8-C6 | 1.502 |
| C11-C9 | 1.505 |

| angle | value (degrees) |
| --- | --- |
| N1-C2-C3 | 120.7 |
| N1-C2-C13 | 120.4 |
| C3-C2-C13 | 118.9 |
| C2-C3-C4 | 120.4 |
| C3-C4-C5 | 121.0 |
| C4-C5-C6 | 120.2 |
| C4-C5-C12 | 118.4 |
| C6-C5-C12 | 121.4 |
| C5-C6-C7 | 152.0 |
| C5-C6-C8 | 143.5 |
| C7-C6-C8 | 64.5 |
| C6-C7-C8 | 64.2 |
| C7-C8-C9 | 121.6 |
| C7-C8-C6 | 51.3 |